A relaxed molecule, calculated positions (Å). Atoms in no particular order

atom	x (Å)	y (Å)	z (Å)
C1	-0.237	0.117	-0.242
H2	-1.024	5.622	-1.138
C3	-0.663	-2.296	-0.635
H4	-0.958	-4.400	-0.889
H5	1.083	3.721	1.208
C6	0.480	4.314	0.535
N7	-1.236	1.766	-1.370
H8	0.489	-5.982	0.215
C9	-0.421	-3.630	-0.352
H10	0.941	1.406	1.076
C11	0.510	-3.993	0.624
C12	0.234	1.282	0.277
H13	-2.231	4.321	-1.175
H14	-1.385	-2.030	-1.394
C15	-0.432	2.292	-0.473
H16	0.556	5.389	0.616
H17	1.482	-0.888	1.571
H18	-0.931	4.322	-2.342
C19	0.942	-1.652	1.029
N20	0.712	-5.331	0.950
C21	1.188	-2.983	1.314
C22	0.014	-1.285	0.052
C23	-1.176	4.558	-1.308
H24	1.601	-5.534	1.373
O25	-1.116	0.388	-1.229
H26	1.908	-3.249	2.077
C27	-0.333	3.752	-0.367

Bonds of each atom but hydrogen, with their lengths:
C1: C12 1.360, C22 1.454, O25 1.349
C3: C9 1.385, H14 1.081, C22 1.397
C6: H5 1.081, H16 1.081, C27 1.338
N7: C15 1.314, O25 1.390
C9: C3 1.385, H4 1.081, C11 1.397
C11: C9 1.397, N20 1.392, C21 1.399
C12: C1 1.360, H10 1.074, C15 1.423
C15: N7 1.314, C12 1.423, C27 1.467
C19: H17 1.081, C21 1.383, C22 1.397
N20: H8 1.007, C11 1.392, H24 1.005
C21: C11 1.399, C19 1.383, H26 1.082
C22: C1 1.454, C3 1.397, C19 1.397
C23: H2 1.088, H13 1.089, H18 1.089, C27 1.499
O25: C1 1.349, N7 1.390
C27: C6 1.338, C15 1.467, C23 1.499

Double bond: C6=C27
Aromatic bonds: C1:C12, C1:O25, C3:C9, C3:C22, N7:C15, N7:O25, C9:C11, C11:C21, C12:C15, C19:C21, C19:C22

SMILES: C=C(C)c1cc(-c2ccc(N)cc2)on1

Atoms in the order of the SMILES: C6, C27, C23, C15, C12, C1, C22, C19, C21, C11, N20, C9, C3, O25, N7